Bond lengths and angles, computed (gas phase, atoms numbered as in the SMILES, hydrogens last)

C=C[C@H]1CC[C@@H](N)CC[C@H]1OC(F)(F)F

bond: length (Å)
C1=C2: 1.332
C2-C3: 1.501
C3-C4: 1.535
C4-C5: 1.529
C5-C6: 1.528
C6-N7: 1.465
C6-C8: 1.526
C8-C9: 1.528
C9-C10: 1.525
C10-O11: 1.457
O11-C12: 1.331
C12-F13: 1.339
C12-F14: 1.323
C12-F15: 1.343
C10-C3: 1.528
C1-H16: 1.080
C1-H17: 1.083
C2-H18: 1.084
C3-H19: 1.095
C4-H20: 1.092
C4-H21: 1.090
C5-H22: 1.092
C5-H23: 1.093
C6-H24: 1.098
N7-H25: 1.012
N7-H26: 1.013
C8-H27: 1.092
C8-H28: 1.091
C9-H29: 1.093
C9-H30: 1.089
C10-H31: 1.091

angle: value (degrees)
C1-C2-C3: 123.9
C2-C3-C4: 110.9
C2-C3-C10: 110.4
C4-C3-C10: 114.4
C3-C4-C5: 113.0
C4-C5-C6: 115.4
C5-C6-N7: 108.4
C5-C6-C8: 114.2
N7-C6-C8: 107.3
C6-C8-C9: 115.8
C8-C9-C10: 114.1
C9-C10-O11: 108.6
C9-C10-C3: 116.0
O11-C10-C3: 107.2

C=C[C@H]1CC[C@@H](N)CC[C@@H]1OC(F)(F)F

bond: length (Å)
C1=C2: 1.331
C2-C3: 1.500
C3-C4: 1.536
C4-C5: 1.527
C5-C6: 1.527
C6-N7: 1.465
C6-C8: 1.526
C8-C9: 1.527
C9-C10: 1.521
C10-O11: 1.455
O11-C12: 1.330
C12-F13: 1.345
C12-F14: 1.322
C12-F15: 1.340
C10-C3: 1.526
C1-H16: 1.080
C1-H17: 1.082
C2-H18: 1.086
C3-H19: 1.095
C4-H20: 1.090
C4-H21: 1.093
C5-H22: 1.092
C5-H23: 1.092
C6-H24: 1.098
N7-H25: 1.012
N7-H26: 1.013
C8-H27: 1.093
C8-H28: 1.091
C9-H29: 1.092
C9-H30: 1.089
C10-H31: 1.093

angle: value (degrees)
C1-C2-C3: 124.6
C2-C3-C4: 109.8
C2-C3-C10: 110.0
C4-C3-C10: 113.5
C3-C4-C5: 114.0
C4-C5-C6: 115.0
C5-C6-N7: 108.6
C5-C6-C8: 113.9
N7-C6-C8: 107.5
C6-C8-C9: 115.3
C8-C9-C10: 112.5
C9-C10-O11: 107.8
C9-C10-C3: 116.6
O11-C10-C3: 105.7

C=C[C@H]1CC[C@@H](N)c2c(C#Cn3c(Cl)cnc3O)cccc21

bond: length (Å)
C1=C2: 1.332
C2-C3: 1.508
C3-C4: 1.530
C4-C5: 1.516
C5-C6: 1.527
C6-N7: 1.483
C6-C8: 1.519
C8:C9: 1.413
C9-C10: 1.425
C10#C11: 1.207
C11-N12: 1.342
N12:C13: 1.399
C13-Cl14: 1.697
C13:C15: 1.353
C15:N16: 1.391
N16:C17: 1.296
C17-O18: 1.319
C9:C19: 1.396
C19:C20: 1.387
C20:C21: 1.385
C21:C22: 1.397
C22-C3: 1.510
C22:C8: 1.399
C17:N12: 1.389
C1-H23: 1.080
C1-H24: 1.082
C2-H25: 1.086
C3-H26: 1.095
C4-H27: 1.091
C4-H28: 1.093
C5-H29: 1.093
C5-H30: 1.091
C6-H31: 1.096
N7-H32: 1.015
N7-H33: 1.014
C15-H34: 1.074
O18-H35: 0.994
C19-H36: 1.080
C20-H37: 1.080
C21-H38: 1.082

angle: value (degrees)
C1-C2-C3: 126.4
C2-C3-C4: 110.6
C2-C3-C22: 113.4
C4-C3-C22: 110.4
C3-C4-C5: 108.9
C4-C5-C6: 112.3
C5-C6-N7: 110.3
C5-C6-C8: 113.0
N7-C6-C8: 111.2
C6-C8-C9: 119.7
C6-C8-C22: 121.8
C9-C8-C22: 118.3
C8-C9-C10: 120.6
C8-C9-C19: 120.8

C=C[C@H]1CC[C@](NC)(C(=O)c2ccc(C#N)cc2)[C@H](C#CO)O1

bond: length (Å)
C1=C2: 1.331
C2-C3: 1.494
C3-C4: 1.525
C4-C5: 1.523
C5-C6: 1.533
C6-N7: 1.463
N7-C8: 1.457
C6-C9: 1.536
C9=O10: 1.213
C9-C11: 1.502
C11:C12: 1.396
C12:C13: 1.389
C13:C14: 1.394
C14-C15: 1.435
C15#N16: 1.158
C14:C17: 1.398
C17:C18: 1.384
C6-C19: 1.547
C19-C20: 1.466
C20#C21: 1.203
C21-O22: 1.310
C19-O23: 1.420
O23-C3: 1.424
C18:C11: 1.398
C1-H24: 1.080
C1-H25: 1.080
C2-H26: 1.084
C3-H27: 1.098
C4-H28: 1.093
C4-H29: 1.091
C5-H30: 1.091
C5-H31: 1.088
N7-H32: 1.013
C8-H33: 1.090
C8-H34: 1.088
C8-H35: 1.094
C12-H36: 1.079
C13-H37: 1.080
C17-H38: 1.080
C18-H39: 1.080
C19-H40: 1.089
O22-H41: 0.962

angle: value (degrees)
C1-C2-C3: 125.2
C2-C3-C4: 111.9
C2-C3-O23: 108.7
C4-C3-O23: 110.1
C3-C4-C5: 110.4
C4-C5-C6: 110.2
C5-C6-N7: 114.9
C5-C6-C9: 109.5
C5-C6-C19: 108.1
N7-C6-C9: 108.5
N7-C6-C19: 105.9
C9-C6-C19: 109.9
C6-N7-C8: 115.4
C6-C9-O10: 120.2

C=C[C@H]1CC[C@@](NC)(C(=O)c2ccc(C#N)cc2)[C@@H](C#CO)O1

bond: length (Å)
C1=C2: 1.332
C2-C3: 1.506
C3-C4: 1.522
C4-C5: 1.523
C5-C6: 1.533
C6-N7: 1.462
N7-C8: 1.457
C6-C9: 1.538
C9=O10: 1.214
C9-C11: 1.501
C11:C12: 1.397
C12:C13: 1.389
C13:C14: 1.394
C14-C15: 1.435
C15#N16: 1.158
C14:C17: 1.398
C17:C18: 1.384
C6-C19: 1.546
C19-C20: 1.466
C20#C21: 1.203
C21-O22: 1.310
C19-O23: 1.423
O23-C3: 1.436
C18:C11: 1.398
C1-H24: 1.080
C1-H25: 1.081
C2-H26: 1.084
C3-H27: 1.092
C4-H28: 1.089
C4-H29: 1.092
C5-H30: 1.090
C5-H31: 1.088
N7-H32: 1.012
C8-H33: 1.090
C8-H34: 1.095
C8-H35: 1.088
C12-H36: 1.079
C13-H37: 1.080
C17-H38: 1.080
C18-H39: 1.080
C19-H40: 1.090
O22-H41: 0.962

angle: value (degrees)
C1-C2-C3: 126.3
C2-C3-C4: 115.7
C2-C3-O23: 111.4
C4-C3-O23: 110.4
C3-C4-C5: 111.2
C4-C5-C6: 109.8
C5-C6-N7: 114.8
C5-C6-C9: 109.4
C5-C6-C19: 108.0
N7-C6-C9: 108.6
N7-C6-C19: 106.3
C9-C6-C19: 109.6
C6-N7-C8: 115.4
C6-C9-O10: 120.0